## Calculated bond strengths (gas phase, 298.15 K, some bonds left out, ±0.4 kcal/mol)

### COCOCS(C)=O

bond	radicals formed	bond dissociation enthalpy (kcal/mol)
C-H	[CH2]S(=O)COCOC + [H]	102.1
C-H	CO[CH]OCS(C)=O + [H]	98.5
C-H	[CH2]OCOCS(C)=O + [H]	98.1
C-H	COCO[CH]S(C)=O + [H]	96.8
C-O	C[O] + [CH2]OCS(C)=O	90.1
C-O	COC[O] + [CH2]S(C)=O	83.7
C-O	[CH3] + CS(=O)COC[O]	81.8
C-S	COCOC[S]=O + [CH3]	55.9
C-S	[CH2]OCOC + C[S]=O	50.3

### COCS(C)(=O)=O

bond	radicals formed	bond dissociation enthalpy (kcal/mol)
C-H	[CH2]S(=O)(=O)COC + [H]	105.1
C-H	[CH2]OCS(C)(=O)=O + [H]	98.1
C-H	CO[CH]S(C)(=O)=O + [H]	96.4
C-O	C[O] + [CH2]S(C)(=O)=O	86.8
C-O	[CH3] + CS(=O)(=O)C[O]	86.4
C-S	COC[S](=O)=O + [CH3]	71.0
C-S	[CH2]OC + C[S](=O)=O	67.0

### COCS(C)=O

bond	radicals formed	bond dissociation enthalpy (kcal/mol)
C-H	[CH2]S(=O)COC + [H]	101.3
C-H	[CH2]OCS(C)=O + [H]	97.4
C-H	CO[CH]S(C)=O + [H]	95.4
C-O	C[O] + [CH2]S(C)=O	83.9
C-S	COC[S]=O + [CH3]	55.1
C-S	[CH2]OC + C[S]=O	49.2